Computed electron affinities of radicals (gas phase, 298.15 K, machine-learned potential, ±0.6 kcal/mol)

radical: anion, electron affinity (kcal/mol)
CC(=O)CNC(=O)[C](CN)N(C)C: CC(=O)CNC(=O)[C-](CN)N(C)C, 36.3
CC(=O)NC(CC(C)C)C(=O)NC[NH]: CC(=O)NC(CC(C)C)C(=O)NC[NH-], 38.5
CC(=O)N[C](CC(C)C)C(=O)NCN: CC(=O)N[C-](CC(C)C)C(=O)NCN, 38.6
CC(=O)[CH]NC(=O)C(CN)N(C)C: CC(=O)[CH-]NC(=O)C(CN)N(C)C, 42.8
CC(=O)C(CS)C(=O)N[CH]C#N: CC(=O)C(CS)C(=O)N[CH-]C#N, 44.9
CC(=O)N[C](CC(F)(F)F)C(=O)NCC(C)(C)C: CC(=O)N[C-](CC(F)(F)F)C(=O)NCC(C)(C)C, 46.0
CC(=O)C(C)C(=O)N[CH]C(=O)O: CC(=O)C(C)C(=O)N[CH-]C(=O)O, 47.0
[CH2]C(=O)NC(CC(C)C)C(=O)NCN: [CH2-]C(=O)NC(CC(C)C)C(=O)NCN, 49.4
[CH2]C(=O)CNC(=O)C(CN)N(C)C: [CH2-]C(=O)CNC(=O)C(CN)N(C)C, 54.4
[CH2]C(=O)NC(CC(F)(F)F)C(=O)NCC(C)(C)C: [CH2-]C(=O)NC(CC(F)(F)F)C(=O)NCC(C)(C)C, 54.4
C[C](C(C)=O)C(=O)NCC(=O)O: CC(=O)[C-](C)C(=O)NCC(=O)O, 59.7
C=CCNC(=O)[C](CO)C[N+](=O)[O-]: C=CCNC(=O)[C-](CO)C[N+](=O)[O-], 59.8
CC(=O)C([CH]S(C)(=O)=O)C(=O)NCN: CC(=O)C([CH-]S(C)(=O)=O)C(=O)NCN, 61.3
CC(=O)C[C](C(N)=O)C(=O)NCC(C)C: CC(=O)C[C-](C(N)=O)C(=O)NCC(C)C, 61.8
C=CCNC(=O)C(CC)C[S]: C=CCNC(=O)C(CC)C[S-], 62.1
[CH2]C(=O)C(CCO)C(=O)NCC(C)C: [CH2-]C(=O)C(CCO)C(=O)NCC(C)C, 62.3
CC(=O)[CH]C(C(N)=O)C(=O)NCC(C)C: CC(=O)[CH-]C(C(N)=O)C(=O)NCC(C)C, 62.6
[CH2]C(=O)CC(C(N)=O)C(=O)NCC(C)C: [CH2-]C(=O)CC(C(N)=O)C(=O)NCC(C)C, 63.9
[CH2]C(=O)C(CC1CC1)C(=O)NCC(F)(F)F: [CH2-]C(=O)C(CC1CC1)C(=O)NCC(F)(F)F, 64.0
CC(=O)[C](CCO)C(=O)NCC(C)C: CC(=O)[C-](CCO)C(=O)NCC(C)C, 64.8
[CH2]S(=O)(=O)CC(C(C)=O)C(=O)NCN: [CH2-]S(=O)(=O)CC(C(C)=O)C(=O)NCN, 66.8
CC(=O)[C](CC1CC1)C(=O)NCC(F)(F)F: CC(=O)[C-](CC1CC1)C(=O)NCC(F)(F)F, 67.5
[CH2]C(=O)C(CS(C)(=O)=O)C(=O)NCN: [CH2-]C(=O)C(CS(C)(=O)=O)C(=O)NCN, 69.9
[CH2]C(=O)C(C)C(=O)NCC(=O)O: [CH2-]C(=O)C(C)C(=O)NCC(=O)O, 70.4
C=CC[N]C(=O)C(CC)CS: C=CC[N-]C(=O)C(CC)CS, 71.0
CC(=O)C(C[S])C(=O)NCC#N: CC(=O)C(C[S-])C(=O)NCC#N, 72.3
CC(=O)[C](CS)C(=O)NCC#N: CC(=O)[C-](CS)C(=O)NCC#N, 73.3
[CH2]C(=O)C(CS)C(=O)NCC#N: [CH2-]C(=O)C(CS)C(=O)NCC#N, 74.2
CC(=O)[C](CS(C)(=O)=O)C(=O)NCN: CC(=O)[C-](CS(C)(=O)=O)C(=O)NCN, 74.7
C=CCNC(=O)C(C[O])C[N+](=O)[O-]: C=CCNC(=O)C(C[O-])C[N+](=O)[O-], 75.5
CC(=O)C(CCO)C(=O)[N]CC(C)C: CC(=O)C(CCO)C(=O)[N-]CC(C)C, 76.5
CC(=O)C[N]C(=O)C(CN)N(C)C: CC(=O)C[N-]C(=O)C(CN)N(C)C, 77.5
CC(=O)[N]C(CC(C)C)C(=O)NCN: CC(=O)[N-]C(CC(C)C)C(=O)NCN, 78.5
CC(=O)NC(CC(C)C)C(=O)[N]CN: CC(=O)NC(CC(C)C)C(=O)[N-]CN, 80.3
CC(=O)CC(C(N)=O)C(=O)[N]CC(C)C: CC(=O)CC(C(N)=O)C(=O)[N-]CC(C)C, 81.1
CC(=O)NC(CC(F)(F)F)C(=O)[N]CC(C)(C)C: CC(=O)NC(CC(F)(F)F)C(=O)[N-]CC(C)(C)C, 81.2
C=CC[N]C(=O)C(CO)C[N+](=O)[O-]: C=CC[N-]C(=O)C(CO)C[N+](=O)[O-], 82.4
CC(=O)[N]C(CC(F)(F)F)C(=O)NCC(C)(C)C: CC(=O)[N-]C(CC(F)(F)F)C(=O)NCC(C)(C)C, 82.4
CC(=O)C(CC1CC1)C(=O)[N]CC(F)(F)F: CC(=O)C(CC1CC1)C(=O)[N-]CC(F)(F)F, 84.1
CC(=O)C(CS(C)(=O)=O)C(=O)[N]CN: CC(=O)C(CS(C)(=O)=O)C(=O)[N-]CN, 84.2
CC(=O)CC(C([NH])=O)C(=O)NCC(C)C: CC(=O)CC(C([NH-])=O)C(=O)NCC(C)C, 84.3
CC(=O)C(CS)C(=O)[N]CC#N: CC(=O)C(CS)C(=O)[N-]CC#N, 88.6
CC(=O)C(C)C(=O)[N]CC(=O)O: CC(=O)C(C)C(=O)[N-]CC(=O)O, 91.0
CC(=O)C(C)C(=O)NCC([O])=O: CC(=O)C(C)C(=O)NCC(=O)[O-], 96.4